**Geometry and vibrations (calculated, gas phase, Å, at the energy minimum)**

COC(=O)c1ccc(C(F)(F)F)nn1, C7H5F3N2O2:

Vibrational wavenumbers, cm⁻¹: 23, 42, 58, 113, 135, 157, 209, 222, 255, 328, 354, 394, 403, 452, 496, 504, 588, 613, 648, 722, 746, 796, 825, 855, 892, 1004, 1020, 1057, 1085, 1136, 1166, 1174, 1186, 1215, 1222, 1230, 1332, 1346, 1412, 1467, 1487, 1498, 1506, 1611, 1628, 1779, 3070, 3154, 3190, 3222, 3235
Zero-point energy: 3.364 eV
Entropy at 298.15 K (vibrations below 60 cm^-1 counted as 60): 465.2 J/(mol K)
Rotational constants (GHz): 2.158, 0.307, 0.283

19
COC(=O)c1ccc(C(F)(F)F)nn1
C 1.033 -1.561 -0.450
O 1.317 -2.250 0.644
H 0.305 0.274 -2.235
F -3.224 2.612 1.246
H -1.073 2.361 -1.738
F -2.258 3.822 -0.252
H 2.299 -3.839 1.395
N -0.921 0.965 1.328
C -0.809 1.642 -0.979
C -2.039 2.996 0.778
O 1.383 -1.858 -1.566
C 0.217 -0.331 -0.180
H 1.541 -4.135 -0.195
C -1.210 1.808 0.342
F -1.427 3.692 1.730
N -0.198 -0.115 1.068
C -0.063 0.516 -1.250
C 2.101 -3.429 0.412
H 3.025 -3.170 -0.097

COC(=O)c1ccc(Cc2ccccc2)nn1, C13H12N2O2:

Vibrational wavenumbers, cm⁻¹: 13, 25, 35, 43, 90, 134, 150, 165, 206, 263, 295, 323, 355, 379, 396, 410, 476, 481, 496, 597, 628, 649, 671, 712, 743, 762, 793, 830, 845, 860, 862, 887, 927, 944, 991, 1006, 1008, 1014, 1019, 1050, 1061, 1098, 1102, 1154, 1172, 1174, 1185, 1194, 1200, 1226, 1230, 1250, 1319, 1340, 1344, 1366, 1398, 1464, 1482, 1488, 1490, 1497, 1506, 1532, 1599, 1629, 1634, 1654, 1774, 3060, 3067, 3118, 3149, 3169, 3175, 3186, 3187, 3193, 3196, 3208, 3225
Zero-point energy: 6.201 eV
Entropy at 298.15 K (vibrations below 60 cm^-1 counted as 60): 512.7 J/(mol K)
Rotational constants (GHz): 1.262, 0.197, 0.193

29
COC(=O)c1ccc(Cc2ccccc2)nn1
N 1.537 -0.336 0.589
H -0.095 -2.619 -0.122
H -2.411 -1.966 -4.439
H -2.225 -3.790 -0.570
O 1.120 1.936 3.834
H 1.590 -0.391 -2.621
C 1.077 0.057 -0.600
C 1.250 -0.918 -1.729
C -0.045 -1.636 -2.028
H 0.064 1.563 -1.767
C 0.786 1.626 1.517
H -3.391 -3.462 -2.730
C -1.909 -2.112 -3.493
C 0.978 2.744 5.008
C 0.432 1.285 -0.789
C -0.605 -2.481 -1.068
C -0.707 -1.456 -3.239
H -0.193 3.069 0.263
H 2.020 -1.631 -1.437
C -2.459 -2.952 -2.534
H 1.515 3.681 4.888
C 0.635 2.489 2.731
H -0.072 2.956 5.194
H 1.402 2.157 5.814
H -0.278 -0.808 -3.992
N 1.387 0.450 1.655
C -1.803 -3.136 -1.320
O 0.116 3.579 2.682
C 0.284 2.101 0.303

COC(=O)c1ccc(N)nn1, C6H7N3O2:

Vibrational wavenumbers, cm⁻¹: 47, 83, 146, 149, 167, 299, 315, 340, 367, 396, 403, 485, 496, 566, 640, 668, 740, 812, 833, 862, 867, 1007, 1008, 1047, 1082, 1131, 1174, 1185, 1207, 1231, 1329, 1352, 1419, 1475, 1497, 1498, 1507, 1606, 1626, 1657, 1768, 3066, 3147, 3183, 3194, 3225, 3587, 3711
Zero-point energy: 3.695 eV
Entropy at 298.15 K (vibrations below 60 cm^-1 counted as 60): 411.9 J/(mol K)
Rotational constants (GHz): 3.531, 0.613, 0.524

18
COC(=O)c1ccc(N)nn1
N 0.511 1.942 0.627
H 1.333 -2.740 -2.841
H -0.820 2.799 3.366
C -0.775 0.507 2.074
C -0.711 -0.473 1.123
H -1.168 -1.443 1.249
O -0.430 -2.335 -0.962
H -1.283 0.365 3.017
H 0.212 3.629 2.300
O 0.732 -0.861 -2.193
H 1.363 -1.401 -4.023
N 0.573 0.982 -0.286
C -0.133 1.723 1.778
N -0.086 2.748 2.684
C 0.069 -1.243 -1.106
C 0.812 -1.862 -3.213
H -0.185 -2.150 -3.537
C -0.013 -0.186 -0.057

COC(=O)c1ccc(OC(C)=O)nn1, C8H8N2O4:

Vibrational wavenumbers, cm⁻¹: 28, 46, 54, 73, 94, 123, 152, 160, 191, 277, 321, 323, 402, 404, 412, 502, 529, 595, 596, 650, 708, 742, 800, 833, 860, 875, 938, 1006, 1009, 1029, 1059, 1072, 1117, 1172, 1186, 1192, 1230, 1241, 1272, 1333, 1393, 1412, 1464, 1480, 1486, 1489, 1498, 1506, 1605, 1624, 1775, 1830, 3068, 3069, 3145, 3151, 3187, 3187, 3223, 3239
Zero-point energy: 4.366 eV
Entropy at 298.15 K (vibrations below 60 cm^-1 counted as 60): 488.2 J/(mol K)
Rotational constants (GHz): 2.597, 0.294, 0.275

22
COC(=O)c1ccc(OC(C)=O)nn1
H -0.230 -1.546 5.412
H -1.005 0.035 5.115
N -1.026 -0.052 -0.930
O -0.509 0.185 -3.518
O 0.877 -1.432 3.089
H -0.038 1.381 -5.149
H 1.588 0.722 1.776
H 0.628 -0.260 -5.197
C -0.234 0.338 -4.916
C 1.185 0.684 -0.343
C 0.182 0.379 -1.269
C -0.140 -0.883 3.403
C -0.833 -0.965 4.724
C -0.403 0.060 1.264
H -1.804 -1.436 4.585
H -1.127 -0.009 -5.423
C 0.885 0.519 0.985
C 0.488 0.553 -2.725
H 2.145 1.034 -0.690
O -0.856 -0.080 2.554
N -1.320 -0.215 0.359
O 1.548 0.987 -3.109

COC(=O)c1ccc([N+](=O)[O-])nn1, C6H5N3O4:

Vibrational wavenumbers, cm⁻¹: 3, 38, 65, 124, 144, 160, 245, 274, 289, 333, 391, 459, 464, 499, 545, 640, 708, 746, 748, 823, 842, 872, 895, 1002, 1023, 1054, 1093, 1166, 1174, 1182, 1185, 1230, 1335, 1374, 1396, 1450, 1487, 1498, 1506, 1595, 1611, 1642, 1781, 3070, 3155, 3192, 3227, 3248
Zero-point energy: 3.285 eV
Entropy at 298.15 K (vibrations below 60 cm^-1 counted as 60): 446.0 J/(mol K)
Rotational constants (GHz): 2.770, 0.383, 0.337

18
COC(=O)c1ccc([N+](=O)[O-])nn1
C -0.625 0.285 1.219
O 2.935 -2.443 2.453
H -0.200 -0.290 3.268
N 0.917 -0.610 -0.400
N 1.974 -1.807 2.826
H -1.500 0.892 1.397
N 1.587 -1.223 0.570
H -2.065 0.870 -3.530
H -0.484 0.955 -4.360
H -1.042 2.304 -3.329
C -1.040 1.227 -3.472
O -1.878 1.466 -0.989
C -0.894 0.799 -1.198
C -0.152 0.118 -0.084
C 1.167 -1.085 1.808
O -0.355 0.585 -2.387
C 0.068 -0.346 2.226
O 1.587 -1.695 3.983

COc1ccc(C#N)nn1, C6H5N3O:

Vibrational wavenumbers, cm⁻¹: 80, 138, 140, 200, 255, 264, 385, 409, 506, 517, 565, 575, 648, 732, 781, 843, 861, 999, 1047, 1049, 1124, 1185, 1198, 1210, 1246, 1333, 1372, 1449, 1496, 1506, 1511, 1589, 1637, 2291, 3067, 3151, 3183, 3213, 3229
Zero-point energy: 2.912 eV
Entropy at 298.15 K (vibrations below 60 cm^-1 counted as 60): 380.3 J/(mol K)
Rotational constants (GHz): 4.808, 0.766, 0.663

15
COc1ccc(C#N)nn1
H 0.174 1.982 1.274
C 0.511 0.418 -0.177
C -2.656 -1.658 1.312
H 2.632 -0.514 -1.487
H 1.543 0.303 -2.618
H 3.021 1.137 -2.054
C -0.160 1.027 0.898
N 0.168 -0.750 -0.697
N -3.558 -2.238 1.747
O 1.553 1.074 -0.687
C -1.545 -0.888 0.820
H -1.810 0.725 2.238
C 2.227 0.449 -1.787
C -1.226 0.348 1.413
N -0.874 -1.414 -0.195